**Bond dissociation enthalpies, computed (isolated molecules, 298.15 K, machine-learned potential, ±0.5 kcal/mol)**

**CC1CCC(=O)O1**

| bond | radicals formed | bond dissociation enthalpy (kcal/mol) |
| --- | --- | --- |
| C-C | [CH3] (methyl radical) + O=C1CC[CH]O1 | 90.0 |
| C-H | CC1C[CH]C(=O)O1 + [H] (hydrogen atom) | 95.4 |
| C-H | C[C]1CCC(=O)O1 + [H] (hydrogen atom) | 95.7 |
| C-H | CC1[CH]CC(=O)O1 + [H] (hydrogen atom) | 99.3 |
| C-H | [CH2]C1CCC(=O)O1 + [H] (hydrogen atom) | 103.1 |

**CC(C)NC(=S)NCN**

| bond | radicals formed | bond dissociation enthalpy (kcal/mol) |
| --- | --- | --- |
| C-N | CC(C)NC([NH])=S + [CH2]N | 77.3 |
| C-N | [CH2]NC(=S)NC(C)C + [NH2] (amino radical) | 82.4 |
| C-C | [CH3] (methyl radical) + C[CH]NC(=S)NCN | 82.8 |
| C-N | C[CH]C (isopropyl radical) + [NH]C(=S)NCN | 82.8 |
| C-N | CC(C)N[C]=S + [NH]CN | 90.6 |
| C-N | CC(C)[NH] + NCN[C]=S | 91.4 |
| C-H | CC(C)NC(=S)N[CH]N + [H] (hydrogen atom) | 92.3 |
| C-H | C[C](C)NC(=S)NCN + [H] (hydrogen atom) | 93.5 |
| N-H | CC(C)[N]C(=S)NCN + [H] (hydrogen atom) | 97.3 |
| N-H | CC(C)NC(=S)[N]CN + [H] (hydrogen atom) | 98.9 |
| C-H | [CH2]C(C)NC(=S)NCN + [H] (hydrogen atom) | 102.0 |
| N-H | CC(C)NC(=S)NC[NH] + [H] (hydrogen atom) | 102.4 |